## Computed geometry (isolated molecules, Å, at the energy minimum)

26
C7H7BF5N3O3
C 2.13 1.45 -0.93
H -1.50 -4.24 0.78
H -2.60 1.59 -0.53
N -0.71 -0.25 0.58
C 0.17 -1.34 0.53
O 1.92 2.66 -0.95
C -1.96 -0.28 1.28
C 1.19 0.51 -0.32
H 1.63 -3.28 1.44
H 2.21 -1.48 -0.19
F -2.96 -0.65 0.48
C -0.09 0.87 0.05
N -0.65 2.13 -0.03
O -1.42 -3.30 0.58
F -2.26 0.91 1.77
C 1.34 -0.87 -0.01
O 0.80 -3.71 1.21
H 3.32 -0.06 -1.65
B -0.17 -2.84 0.81
F -1.60 2.22 -2.12
N 3.27 0.91 -1.44
H 0.09 2.78 -0.32
H 3.86 1.54 -1.96
C -1.83 2.31 -0.78
F -1.90 -1.14 2.28
F -2.29 3.56 -0.57

Structure: NC(=O)c1cc(B(O)O)n(C(F)(F)F)c1NC(F)F

16
C6H5BrN2O2
C -2.04 0.73 -0.66
C -1.22 -1.30 -1.25
H 3.13 -0.31 1.55
H 2.17 -1.47 0.71
O 1.56 1.55 1.34
C 0.16 0.11 0.10
N 2.33 -0.53 0.99
N -2.21 -0.42 -1.29
C 1.39 0.44 0.86
C -0.03 -1.09 -0.59
H -2.85 1.45 -0.69
H 0.73 -1.86 -0.62
C -0.88 1.06 0.05
H 0.07 2.32 1.04
Br -1.49 -2.93 -2.18
O -0.82 2.25 0.64

Structure: NC(=O)c1cc(Br)ncc1O

42
C17H18N2O5
C 1.45 0.25 0.37
C 3.10 3.62 0.86
C 0.14 -0.31 0.49
C 2.94 2.15 0.62
H -1.80 -2.89 2.01
C -2.62 -1.61 -1.73
C 4.01 1.37 0.16
H -3.67 -2.68 -0.21
C 5.41 1.86 0.07
C -1.79 -3.65 -2.01
H -1.65 -1.11 -1.85
H -3.16 0.47 1.45
H 2.35 -1.54 -0.39
O 5.72 2.68 1.09
C -3.38 -0.28 0.68
O 3.58 4.36 0.02
H -2.15 -4.65 -2.22
H 0.84 2.19 1.06
H -4.30 1.13 -0.66
C 2.52 -0.52 -0.11
O 6.20 1.52 -0.76
H -4.32 -0.75 0.94
N -2.45 -2.11 2.01
H -2.57 0.96 -0.89
H -4.69 -1.10 -1.73
O -1.78 -3.41 -0.60
C -2.65 -2.31 -0.40
C -3.49 0.40 -0.69
H 2.44 3.42 2.80
C 3.78 0.05 -0.22
H -0.77 -3.52 -2.38
C 1.68 1.59 0.72
C -0.96 -0.80 0.58
H -3.71 -0.09 -2.80
C -2.30 -1.38 0.75
O -2.67 -2.73 -2.61
N 2.59 4.07 2.04
H 2.76 5.03 2.27
C -3.72 -0.60 -1.84
H 6.63 2.98 0.93
H 4.62 -0.54 -0.58
H -2.18 -1.51 2.78

Structure: NC(=O)c1cc(C#C[C@@]2(N)CCC[C@@H]3OCO[C@H]32)ccc1C(=O)O